Distorted molecules: computed positions (Å) and forces (eV/Å, ±0.009); atoms in the order of the SMILES, hydrogens last

O=C(O)[C@H]1O[C@@H]1Oc1ccccc1:

Energy above the relaxed shape: 0.517 eV

| atom | x (Å) | y (Å) | z (Å) | Fx (eV/Å) | Fy (eV/Å) | Fz (eV/Å) |
| --- | --- | --- | --- | --- | --- | --- |
| O1 | -2.665 | 2.450 | -2.053 | -0.023 | 0.016 | -0.041 |
| C2 | -2.219 | 2.923 | -1.045 | 0.031 | -0.073 | 0.061 |
| O3 | -2.211 | 4.239 | -0.766 | -0.007 | 0.036 | -0.007 |
| C4 | -1.569 | 2.144 | 0.052 | -0.060 | 0.008 | -0.033 |
| O5 | -2.006 | 0.786 | 0.175 | -0.167 | 0.026 | 0.003 |
| C6 | -0.709 | 1.022 | -0.312 | 0.559 | -0.335 | 0.156 |
| O7 | 0.343 | 0.744 | 0.521 | 0.629 | -1.836 | -0.093 |
| C8 | 0.852 | -0.684 | 0.471 | -2.179 | 6.753 | 0.193 |
| C9 | 0.040 | -1.612 | -0.002 | -0.989 | -2.802 | -0.858 |
| C10 | 0.588 | -2.893 | 0.000 | -0.192 | -0.603 | -0.162 |
| C11 | 1.870 | -3.117 | 0.482 | -0.067 | -0.022 | -0.034 |
| C12 | 2.617 | -2.047 | 0.967 | 0.535 | -0.149 | 0.198 |
| C13 | 2.090 | -0.764 | 0.963 | 2.104 | -1.228 | 0.653 |
| H14 | -2.609 | 4.683 | -1.526 | 0.002 | 0.002 | 0.000 |
| H15 | -1.379 | 2.660 | 0.981 | 0.010 | 0.012 | 0.021 |
| H16 | -0.562 | 0.751 | -1.353 | -0.077 | 0.044 | -0.027 |
| H17 | -0.970 | -1.451 | -0.349 | 0.122 | 0.207 | 0.083 |
| H18 | -0.005 | -3.718 | -0.370 | 0.049 | -0.037 | 0.014 |
| H19 | 2.282 | -4.115 | 0.485 | 0.000 | 0.008 | -0.003 |
| H20 | 3.616 | -2.211 | 1.346 | 0.004 | -0.056 | -0.007 |
| H21 | 2.656 | 0.081 | 1.330 | -0.284 | 0.031 | -0.116 |

C=C(C)CC=C=CCOC:

Energy above the relaxed shape: 5.562 eV

| atom | x (Å) | y (Å) | z (Å) | Fx (eV/Å) | Fy (eV/Å) | Fz (eV/Å) |
| --- | --- | --- | --- | --- | --- | --- |
| C1 | -1.951 | 3.504 | 0.836 | 2.684 | 4.299 | 3.020 |
| C2 | -1.850 | 2.332 | 0.466 | -0.744 | -10.834 | -1.788 |
| C3 | -2.753 | 1.572 | -0.658 | 7.360 | 10.808 | -4.237 |
| C4 | -0.919 | 1.224 | 1.258 | -2.929 | -1.469 | -5.348 |
| C5 | 0.185 | 0.816 | 0.272 | -0.475 | -4.650 | -0.781 |
| C6 | 0.348 | -0.453 | -0.343 | -1.020 | 7.977 | 3.802 |
| C7 | 0.548 | -1.653 | -0.637 | 3.559 | -1.407 | 5.239 |
| C8 | 1.312 | -2.739 | 0.240 | -2.616 | 0.464 | -5.195 |
| O9 | 2.304 | -3.246 | -0.599 | -4.158 | -4.816 | 1.078 |
| C10 | 3.205 | -2.416 | -0.830 | 7.785 | 4.227 | 3.356 |
| H11 | -2.595 | 4.100 | 0.348 | -2.007 | 2.600 | -1.220 |
| H12 | -1.147 | 3.841 | 1.507 | -0.927 | 0.500 | 0.004 |
| H13 | -3.220 | 2.519 | -1.388 | 0.628 | -2.909 | 2.293 |
| H14 | -1.946 | 1.219 | -1.357 | -0.896 | -0.195 | 0.580 |
| H15 | -3.319 | 0.880 | -0.406 | -5.396 | -5.944 | 2.555 |
| H16 | -0.559 | 1.740 | 2.058 | 1.024 | 0.723 | 2.604 |
| H17 | -1.619 | 0.298 | 1.391 | 1.376 | 1.822 | 0.525 |
| H18 | 0.846 | 1.588 | 0.042 | 1.109 | 1.000 | -0.654 |
| H19 | 0.063 | -2.082 | -1.332 | -3.164 | -2.997 | -5.433 |
| H20 | 0.582 | -3.517 | 0.281 | -0.271 | -0.572 | 0.931 |
| H21 | 1.705 | -2.377 | 1.088 | 1.212 | 1.243 | 3.286 |
| H22 | 3.099 | -1.597 | -1.407 | -2.281 | 3.635 | -1.392 |
| H23 | 3.996 | -2.723 | -1.421 | 1.914 | -2.333 | -0.721 |
| H24 | 3.840 | -1.954 | 0.231 | -1.767 | -1.171 | -2.505 |